## Calculated reaction thermochemistry (isolated molecules, 298.15 K, ±3 kJ/mol)

reaction	type	ΔH (kJ/mol)	Gibbs energy of reaction (kJ/mol)	log10 K
CC(=O)OCN(C)C(=O)CC(N)=O + O ⇌ CC(=O)O + CN(CO)C(=O)CC(N)=O	hydrolysis of the C(=O)-O bond	-4.7	-8.0	1.4
CC(=O)OCN(C)C(=O)CC(N)=O + ClCl ⇌ CC(=O)OCN(CCl)C(=O)CC(N)=O + Cl	chlorination of a saturated carbon	-126.7	-116.5	20.4
CC(=O)OCN(C)C(=O)CC(N)=O + O ⇌ CC(=O)OCN(C)C(=O)CC(=O)O + N	hydrolysis of the C(=O)-N bond	5.4	10.2	-1.8
CC(=O)OCN(C)C(=O)CC(N)=O + ClCl ⇌ CC(=O)OCN(C)C(=O)C(Cl)C(N)=O + Cl	chlorination of a saturated carbon	-102.8	-96.7	16.9
CC(=O)OCN(C)C(=O)CC(N)=O + C ⇌ CC(=O)OCN(C)C=O + CCC(N)=O	exchange of groups with methane	26.8	13.1	-2.3
CC(=O)OCN(C)C(=O)CC(N)=O + O ⇌ CNCOC(C)=O + NC(=O)CC(=O)O	hydrolysis of the C(=O)-N bond	11.2	5.4	-0.9
CC(=O)OCN(C)C(=O)CC1CC1 + C ⇌ CC + CN(COC=O)C(=O)CC1CC1	exchange of groups with methane	42.5	38.2	-6.7
CC(=O)OCN(C)C(=O)CC1CC1 + ClCl ⇌ CC(=O)OCN(C)C(=O)C(Cl)C1CC1 + Cl	chlorination of a saturated carbon	-117.9	-117.1	20.5
CC(=O)OCN(C)C(=O)CC1CC1 + ClCl ⇌ CC(=O)OC(Cl)N(C)C(=O)CC1CC1 + Cl	chlorination of a saturated carbon	-123.7	-121.4	21.3
CC(=O)OCN(C)C(=O)CC1CC1 + O ⇌ CC(=O)O + CN(CO)C(=O)CC1CC1	hydrolysis of the C(=O)-O bond	4.9	-1.4	0.2
CC(=O)OCN(C)C(=O)CC1CC1 + O ⇌ CNCOC(C)=O + O=C(O)CC1CC1	hydrolysis of the C(=O)-N bond	6.5	-2.3	0.4
CC(=O)OCN(C)C(=O)CC1CC1 + [H][H] ⇌ CCCCC(=O)N(C)COC(C)=O	opening of the three-membered ring with hydrogen	-154.7	-124.5	21.8
CC(=O)OCN(C)C(=O)CC1CC1 + [H][H] ⇌ CC(=O)OCN(C)C(=O)CC(C)C	opening of the three-membered ring with hydrogen	-163.6	-130.2	22.8
CC(=O)OCN(C)C(=O)CC=O + CO ⇌ COC(O)CC(=O)N(C)COC(C)=O	addition of methanol to the carbonyl group	-72.4	-12.1	2.1
CC(=O)OCN(C)C(=O)CC=O + C#N ⇌ CC(=O)OCN(C)C(=O)CC(O)C#N	addition of hydrogen cyanide to the carbonyl group	-81.3	-26.3	4.6
CC(=O)OCN(C)C(=O)CC=O + ClCl ⇌ CC(=O)OC(Cl)N(C)C(=O)CC=O + Cl	chlorination of a saturated carbon	-122.5	-116.4	20.4
CC(=O)OCN(C)C(=O)CC=O + C ⇌ CC(=O)OCN(C)C(C)=O + CC=O	exchange of groups with methane	0.1	-9.4	1.6
CC(=O)OCN(C)C(=O)CC=O + OO ⇌ CC(=O)OCN(C)C(=O)CC(=O)O + O	oxidation of the C(=O)-H group with hydrogen peroxide	-379.2	-367.6	64.4
CC(=O)OCN(C)C(=O)CC=O + O ⇌ CC(=O)O + CN(CO)C(=O)CC=O	hydrolysis of the C(=O)-O bond	3.3	-0.9	0.2
CC(=O)OCN(C)C(=O)CC=O + [H][H] ⇌ CC(=O)OCN(C)C(=O)CCO	hydrogenation of the C=O bond	-92.9	-52.0	9.1
CC(=O)OCN(C)C(=O)CC=O + C ⇌ CC(=O)OCN(C)C=O + CCC=O	exchange of groups with methane	13.6	5.1	-0.9
CC(=O)OCN(C)C(=O)CCN + ClCl ⇌ CC(=O)OCN(C)C(=O)C(Cl)CN + Cl	chlorination of a saturated carbon	-115.5	-110.3	19.3
CC(=O)OCN(C)C(=O)CCN + O ⇌ CC(=O)O + CN(CO)C(=O)CCN	hydrolysis of the C(=O)-O bond	4.4	-0.4	0.1
CC(=O)OCN(C)C(=O)CCN + C ⇌ CC + CN(COC=O)C(=O)CCN	exchange of groups with methane	43.1	41.3	-7.2
CC(=O)OCN(C)C(=O)CCN + O ⇌ CNCOC(C)=O + NCCC(=O)O	hydrolysis of the C(=O)-N bond	9.0	2.8	-0.5
CC(=O)OCN(C)C(=O)CCN + ClCl ⇌ CN(COC(=O)CCl)C(=O)CCN + Cl	chlorination of a saturated carbon	-95.1	-91.0	15.9
CC(=O)OCN(C)C(=O)CCc1ccccc1 + O ⇌ CC(=O)O + CN(CO)C(=O)CCc1ccccc1	hydrolysis of the C(=O)-O bond	3.7	-6.8	1.2
CC(=O)OCN(C)C(=O)CCc1ccccc1 + O[N+](=O)[O-] ⇌ CC(=O)OCN(C)C(=O)CCc1cccc([N+](=O)[O-])c1 + O	nitration of the aromatic ring with nitric acid	-131.7	-123.7	21.7
CC(=O)OCN(C)C(=O)CCc1ccccc1 + ClCl ⇌ CC(=O)OCN(C)C(=O)CCc1ccccc1Cl + Cl	chlorination of the aromatic ring	-124.2	-125.2	21.9
CC(=O)OCN(C)C(=O)CCc1ccccc1 + ClCl ⇌ CC(=O)OCN(CCl)C(=O)CCc1ccccc1 + Cl	chlorination of a saturated carbon	-132.4	-128.0	22.4
CC(=O)OCN(C)C(=O)CCc1ccccc1 + O ⇌ CNCOC(C)=O + O=C(O)CCc1ccccc1	hydrolysis of the C(=O)-N bond	11.9	-1.2	0.2
CC(=O)OCN(C)C(=O)CCc1ccccc1 + ClCl ⇌ CC(=O)OCN(C)C(=O)CCc1cccc(Cl)c1 + Cl	chlorination of the aromatic ring	-122.3	-124.2	21.8
CC(=O)OCN(C)C(=O)CCc1ccccc1 + ClCl ⇌ CN(COC(=O)CCl)C(=O)CCc1ccccc1 + Cl	chlorination of a saturated carbon	-92.5	-92.8	16.3
CC(=O)OCN(C)C(=O)CCc1ccccc1 + C ⇌ CCC(=O)N(C)COC(C)=O + Cc1ccccc1	exchange of groups with methane	16.2	-5.0	0.9
CC(=O)OCN(C)C(=O)CCl + O ⇌ CC(=O)OCN(C)C(=O)CO + Cl	exchange of chlorine for hydroxyl	9.2	13.2	-2.3
CC(=O)OCN(C)C(=O)CCl + C ⇌ CC + CN(COC=O)C(=O)CCl	exchange of groups with methane	50.7	46.9	-8.2
CC(=O)OCN(C)C(=O)CCl + O ⇌ CC(=O)O + CN(CO)C(=O)CCl	hydrolysis of the C(=O)-O bond	11.2	4.1	-0.7
CC(=O)OCN(C)C(=O)CCl + ClCl ⇌ CC(=O)OC(Cl)N(C)C(=O)CCl + Cl	chlorination of a saturated carbon	-116.0	-112.6	19.7
CC(=O)OCN(C)C(=O)CCl + C ⇌ CC(=O)OCN(C)C(C)=O + CCl	exchange of groups with methane	7.2	-1.5	0.3
CC(=O)OCN(C)C(=O)CCl + O ⇌ CNCOC(C)=O + O=C(O)CCl	hydrolysis of the C(=O)-N bond	21.3	13.1	-2.3
CC(=O)OCN(C)C(=O)CCl + ClCl ⇌ CC(=O)OCN(C)C(=O)C(Cl)Cl + Cl	chlorination of a saturated carbon	-93.3	-91.5	16.0
CC(=O)OCN(C)C(=O)CF + O ⇌ CNCOC(C)=O + O=C(O)CF	hydrolysis of the C(=O)-N bond	17.8	10.5	-1.8
CC(=O)OCN(C)C(=O)CF + ClCl ⇌ CC(=O)OC(Cl)N(C)C(=O)CF + Cl	chlorination of a saturated carbon	-115.6	-112.8	19.8
CC(=O)OCN(C)C(=O)CF + O ⇌ CC(=O)O + CN(CO)C(=O)CF	hydrolysis of the C(=O)-O bond	8.9	2.9	-0.5
CC(=O)OCN(C)C(=O)CF + C ⇌ CC(=O)OCN(C)C=O + CCF	exchange of groups with methane	8.3	-2.4	0.4
CC(=O)OCN(C)C(=O)CF + ClCl ⇌ CN(COC(=O)CCl)C(=O)CF + Cl	chlorination of a saturated carbon	-89.5	-84.6	14.8
CC(=O)OCN(C)C(=O)CN + ClCl ⇌ CC(=O)OCN(CCl)C(=O)CN + Cl	chlorination of a saturated carbon	-122.5	-116.8	20.5
CC(=O)OCN(C)C(=O)CN + ClCl ⇌ CC(=O)OC(Cl)N(C)C(=O)CN + Cl	chlorination of a saturated carbon	-118.8	-115.9	20.3
CC(=O)OCN(C)C(=O)CN + O ⇌ CNCOC(C)=O + NCC(=O)O	hydrolysis of the C(=O)-N bond	10.0	3.2	-0.6
CC(=O)OCN(C)C(=O)CN + O ⇌ CC(=O)O + CN(CO)C(=O)CN	hydrolysis of the C(=O)-O bond	3.8	1.1	-0.2
CC(=O)OCN(C)C(=O)CN + C ⇌ CC + CN(COC=O)C(=O)CN	exchange of groups with methane	45.2	41.4	-7.3
CC(=O)OCN(C)C(=O)CN + C ⇌ CC(=O)OCN(C)C=O + CCN	exchange of groups with methane	27.4	18.3	-3.2
CC(=O)OCN(C)C(=O)CO + O ⇌ CNCOC(C)=O + O=C(O)CO	hydrolysis of the C(=O)-N bond	15.7	7.1	-1.2
CC(=O)OCN(C)C(=O)CO + ClCl ⇌ CC(=O)OCN(CCl)C(=O)CO + Cl	chlorination of a saturated carbon	-117.8	-116.6	20.4
CC(=O)OCN(C)C(=O)CO + O ⇌ CC(=O)O + CN(CO)C(=O)CO	hydrolysis of the C(=O)-O bond	5.3	-2.0	0.4
CC(=O)OCN(C)C(=O)CO + C ⇌ CC + CN(COC=O)C(=O)CO	exchange of groups with methane	44.9	40.4	-7.1
CC(=O)OCN(C)C(=O)CO + ClCl ⇌ CC(=O)OC(Cl)N(C)C(=O)CO + Cl	chlorination of a saturated carbon	-118.3	-117.2	20.5
CC(=O)OCN(C)C(=O)CO ⇌ CC(=O)OCN(C)C(=O)C=O + [H][H]	loss of hydrogen from the alcohol	94.6	57.1	-10.0
CC(=O)OCN(C)C(=O)CS(C)(=O)=O + C ⇌ CC(=O)OCN(C)C(C)=O + CS(C)(=O)=O	exchange of groups with methane	13.4	-2.4	0.4
CC(=O)OCN(C)C(=O)CS(C)(=O)=O + O ⇌ CNCOC(C)=O + CS(=O)(=O)CC(=O)O	hydrolysis of the C(=O)-N bond	26.8	14.7	-2.6
CC(=O)OCN(C)C(=O)CS(C)(=O)=O + C ⇌ CC(=O)OCN(C)C=O + CCS(C)(=O)=O	exchange of groups with methane	24.7	7.6	-1.3
CC(=O)OCN(C)C(=O)CS(C)(=O)=O + ClCl ⇌ CC(=O)OC(Cl)N(C)C(=O)CS(C)(=O)=O + Cl	chlorination of a saturated carbon	-116.4	-113.3	19.9
CC(=O)OCN(C)C(=O)CS(C)(=O)=O + O ⇌ CC(=O)O + CN(CO)C(=O)CS(C)(=O)=O	hydrolysis of the C(=O)-O bond	-0.4	-8.7	1.5
CC(=O)OCN(C)C(=O)CS(C)(=O)=O + ClCl ⇌ CC(=O)OCN(C)C(=O)C(Cl)S(C)(=O)=O + Cl	chlorination of a saturated carbon	-91.9	-90.4	15.8
CC(=O)OCN(C)C(=O)C[N+](=O)[O-] + ClCl ⇌ CC(=O)OCN(CCl)C(=O)C[N+](=O)[O-] + Cl	chlorination of a saturated carbon	-119.6	-114.8	20.1
CC(=O)OCN(C)C(=O)C[N+](=O)[O-] + 3 [H][H] ⇌ CC(=O)OCN(C)C(=O)CN + 2 O	reduction of the nitro group with hydrogen	-447.5	-436.3	76.4
CC(=O)OCN(C)C(=O)C[N+](=O)[O-] + O ⇌ CNCOC(C)=O + O=C(O)C[N+](=O)[O-]	hydrolysis of the C(=O)-N bond	23.7	14.3	-2.5
CC(=O)OCN(C)C(=O)C[N+](=O)[O-] + ClCl ⇌ CN(COC(=O)CCl)C(=O)C[N+](=O)[O-] + Cl	chlorination of a saturated carbon	-84.5	-81.1	14.2
CC(=O)OCN(C)C(=O)C[N+](=O)[O-] + O ⇌ CC(=O)O + CN(CO)C(=O)C[N+](=O)[O-]	hydrolysis of the C(=O)-O bond	11.5	5.3	-0.9
CC(=O)OCN(C)C(=O)C[N+](=O)[O-] + C ⇌ CC(=O)OCN(C)C(C)=O + C[N+](=O)[O-]	exchange of groups with methane	2.3	-13.3	2.3
CC(=O)OCN(C)C(C)=O + ClCl ⇌ CC(=O)OCN(CCl)C(C)=O + Cl	chlorination of a saturated carbon	-128.2	-119.9	21.0
CC(=O)OCN(C)C(C)=O + O ⇌ CC(=O)N(C)CO + CC(=O)O	hydrolysis of the C(=O)-O bond	4.5	0.8	-0.1
CC(=O)OCN(C)C(C)=O + O ⇌ CC(=O)O + CNCOC(C)=O	hydrolysis of the C(=O)-N bond	7.2	1.6	-0.3
CC(=O)OCN(C)C(C)=O + C ⇌ CC + CC(=O)N(C)COC=O	exchange of groups with methane	42.8	41.8	-7.3
CC(=O)OCN(C)C(C)=O + ClCl ⇌ CC(=O)N(C)COC(=O)CCl + Cl	chlorination of a saturated carbon	-95.5	-89.0	15.6